# Reaction energies (calculated, isolated molecules, 298.15 K, ±2 kJ/mol)

reaction	type	heat of reaction (kJ/mol)	ΔG (kJ/mol)
FN1CC(Cl)N=N1 + Cl -> FN1CCN=N1 + ClCl	reverse of the chlorination of a saturated carbon	110	108
FN1N=NCC1Cl + Cl -> FN1CCN=N1 + ClCl	reverse of the chlorination of a saturated carbon	113	111
N#CC1NN=NC1Cl + Cl -> N#CC1CN=NN1 + ClCl	reverse of the chlorination of a saturated carbon	109	107
NC(=O)C1CN=NN1 -> N#CC1CN=NN1 + O	reverse of the addition of water to the C≡N bond	93	47
C#N + CC1CN=NN1 -> N#CC1CN=NN1 + C	reverse of the exchange of groups with methane	-14	-14
N#CC1(Cl)CN=NN1 + Cl -> N#CC1CN=NN1 + ClCl	reverse of the chlorination of a saturated carbon	113	110